Distorted molecules, computed positions (Å), relaxed positions (Å), forces (eV/Å, ±0.009) and work on the way back, half of force times distance (eV). Atoms in the order of the SMILES, hydrogens last

## C=C[C@H](OC)O/C=C/[SiH3]

21
positions, relaxed positions, forces, work
C 1.876 1.859 1.297 1.849 1.926 1.239 0.707 1.249 -4.237 0.155
C 0.784 1.699 0.503 0.894 1.983 0.316 12.330 8.457 -6.111 2.450
C -0.406 1.281 0.557 -0.480 1.410 0.484 -11.803 -0.618 0.071 0.394
O -0.585 0.592 1.733 -0.546 0.683 1.662 -2.617 1.138 -2.854 0.102
C -2.074 0.420 1.727 -1.865 0.259 1.974 13.652 -21.887 4.412 3.733
O -0.823 0.513 -0.750 -0.850 0.621 -0.649 -6.149 11.609 3.630 0.893
C -0.194 -0.454 -0.854 -0.063 -0.467 -0.874 9.175 -9.968 1.447 0.651
C -0.470 -1.378 -1.758 -0.308 -1.316 -1.876 4.978 -2.816 2.826 0.149
Si 0.654 -2.733 -2.141 0.776 -2.775 -2.163 -0.501 -1.797 -0.481 0.012
H 1.775 1.241 2.073 1.675 1.442 2.189 0.398 -1.759 3.829 0.025
H 2.933 2.324 0.986 2.819 2.363 1.056 -2.966 -1.039 0.700 0.173
H 0.911 2.439 -0.833 1.064 2.465 -0.638 -0.251 -2.060 3.710 0.316
H -1.445 2.264 0.375 -1.234 2.202 0.477 3.162 -2.463 0.706 0.446
H -2.524 1.122 1.745 -2.538 1.117 2.035 -10.066 15.643 0.351 0.082
H -1.659 -0.241 3.002 -1.812 -0.229 2.941 -3.014 1.663 -2.704 0.323
H -2.239 -0.547 1.109 -2.239 -0.440 1.227 -0.467 2.370 0.751 0.171
H 0.751 -0.519 -0.048 0.760 -0.593 -0.179 -2.159 -0.627 -2.196 0.157
H -1.085 -1.088 -2.416 -1.162 -1.103 -2.510 -5.116 1.838 -4.752 0.407
H -0.035 -4.068 -1.931 0.020 -4.041 -2.067 0.020 0.418 -0.515 0.041
H 1.629 -2.888 -1.135 1.842 -2.774 -1.140 1.213 0.307 1.063 0.144
H 1.397 -2.823 -3.458 1.395 -2.735 -3.504 -0.527 0.341 0.356 0.007

Sum of the work: 10.835 eV. Energy above the relaxed shape: 11.373 eV

## [N-]=[N+]=N[C@H]1CCC[C@H](Br)C1

20
positions, relaxed positions, forces, work
N -1.534 -3.885 -0.608 -1.534 -3.885 -0.608 0.033 -0.054 0.057 0.000
N -1.114 -2.890 -0.959 -1.114 -2.890 -0.959 -0.187 -0.289 -0.118 0.000
N -0.643 -1.863 -1.451 -0.643 -1.863 -1.451 -0.562 0.687 0.750 0.000
C -0.701 -0.705 -0.453 -0.581 -0.725 -0.505 8.829 -1.176 -3.787 0.640
C 0.416 -0.980 0.617 0.416 -0.980 0.617 -1.329 0.203 0.134 0.000
C 0.538 0.245 1.518 0.538 0.245 1.518 0.054 -0.011 0.098 0.000
C 0.938 1.476 0.712 0.938 1.476 0.712 -0.018 -0.040 0.004 0.000
C 0.004 1.725 -0.460 0.004 1.725 -0.460 0.043 0.121 -0.120 0.000
Br -1.744 2.350 0.198 -1.744 2.350 0.198 0.005 0.000 0.004 0.000
C -0.183 0.490 -1.323 -0.183 0.490 -1.323 -1.160 -0.141 0.697 0.000
H -1.576 -0.562 -0.079 -1.576 -0.562 -0.079 -5.512 0.798 2.269 0.000
H 1.385 -1.214 0.168 1.385 -1.214 0.168 -0.302 0.073 -0.327 0.000
H 0.108 -1.852 1.198 0.108 -1.852 1.198 0.107 -0.006 0.114 0.000
H -0.416 0.433 2.015 -0.416 0.433 2.015 0.027 0.000 0.007 0.000
H 1.274 0.062 2.300 1.274 0.062 2.300 0.025 0.026 0.030 0.000
H 1.936 1.320 0.290 1.936 1.320 0.290 0.004 -0.001 -0.004 0.000
H 0.987 2.359 1.346 0.987 2.359 1.346 0.002 0.019 0.006 0.000
H 0.349 2.561 -1.061 0.349 2.561 -1.061 0.011 0.019 0.024 0.000
H 0.774 0.275 -1.808 0.774 0.275 -1.808 -0.122 -0.358 0.238 0.000
H -0.916 0.674 -2.107 -0.916 0.674 -2.107 0.053 0.130 -0.075 0.000

Sum of the work: 0.640 eV. Energy above the relaxed shape: 0.584 eV